Geometry (computed, gas phase, Å, at the energy minimum)

50
C16H29NO3S
C 0.247 -1.638 0.651
H -1.642 -1.264 -3.772
H 0.510 3.955 1.645
H -0.358 -2.028 -0.171
C 1.956 0.138 -1.226
C 1.262 1.981 1.939
H -0.932 -4.094 0.997
C -0.367 -3.769 1.874
H -2.008 0.573 -2.135
H -2.016 -0.604 -0.815
H 1.677 3.115 -0.450
C 0.342 2.960 1.228
H -1.044 1.847 -0.814
C -0.328 -2.243 1.948
C 0.496 0.407 -0.830
C 0.018 1.860 -1.070
N -0.729 2.891 -3.201
H 2.270 2.148 1.566
C 0.102 2.190 -2.533
O -1.804 3.321 -2.394
C -1.617 -0.395 -1.812
S 2.382 -1.616 -1.170
H 0.294 0.231 2.676
H -1.655 -2.444 -2.459
C 0.605 3.028 -0.270
H 0.132 3.925 -0.673
C 1.680 -2.121 0.419
C -1.738 -1.732 2.234
H 1.711 -3.207 0.369
H -2.335 3.814 -3.023
H 0.318 -1.965 2.786
C 0.165 -0.090 0.601
H -0.885 0.181 0.734
H -1.767 -0.662 2.430
H -0.859 -4.178 2.756
H -2.152 -2.237 3.106
C -2.036 -1.476 -2.780
H 2.338 -1.816 1.231
H 1.850 -0.057 1.958
H 1.280 2.217 3.005
H -0.710 2.723 1.413
H 0.939 1.853 -3.130
H 3.690 0.554 -0.511
H -2.397 -1.940 1.388
H 2.079 0.376 -2.285
O -0.197 -0.395 -1.800
O 2.811 0.934 -0.431
H 0.624 -4.214 1.820
H -3.123 -1.527 -2.839
C 0.919 0.491 1.819
SMILES: CCO[C@@]12[C@H](/C=N\O)CCCC[C@@H]1[C@H](C(C)C)CS[C@@H]2O

50
C16H29NO3S
H -2.483 -1.870 0.721
H 3.656 0.479 0.990
C -0.387 -2.123 1.262
H 0.115 1.755 -3.118
C -1.605 -2.098 -1.884
H 2.511 1.919 4.138
C 0.263 0.532 0.213
H -4.567 -1.971 -1.679
H -2.175 -2.834 2.164
C -1.003 2.215 -1.368
O 0.295 -1.926 0.024
H -0.642 -0.402 -3.567
C -1.818 -2.612 1.157
C 1.365 -0.768 -1.689
C 2.790 0.598 0.342
C 0.177 -0.703 -0.716
H 1.289 0.042 -2.409
H -2.286 -0.007 -3.138
H 0.247 2.647 0.306
H -0.873 -2.826 -2.197
C -0.901 1.588 -2.752
H -0.682 1.914 2.360
H -0.633 0.476 0.837
H 1.101 2.054 -1.091
N -2.809 -2.511 -1.974
C -1.251 0.096 -2.812
H 2.870 1.581 -0.123
C 0.124 1.563 3.003
C 1.499 0.468 1.142
C -1.171 -0.711 -1.498
H 0.217 -2.875 1.771
H 1.675 2.495 1.866
H -0.152 0.578 3.387
H 2.423 0.206 3.734
H -0.355 -1.222 1.872
H -1.929 -0.315 -0.821
H 3.562 1.260 2.896
C 0.204 1.898 -0.487
H -1.556 2.117 -3.444
H -1.882 -3.520 0.561
H 1.392 -2.668 -1.781
H 1.522 -0.519 1.607
S 3.004 -0.703 -0.891
O 1.356 -1.959 -2.435
H -1.046 3.300 -1.485
H -1.935 1.925 -0.876
C 1.471 1.505 2.287
C 2.560 1.205 3.316
O -3.730 -1.514 -1.576
H 0.182 2.241 3.855
SMILES: CCO[C@@]12[C@H](/C=N\O)CCCC[C@@H]1[C@H](C(C)C)CS[C@H]2O